Bond dissociation enthalpies (computed, gas phase, 298.15 K, ±0.02 eV)

O=C(Nc1cncnc1)Nc1cnc2c(n1)CC2:

| bond | radicals formed | bond dissociation enthalpy (eV) |
| --- | --- | --- |
| C-H | O=C(Nc1cn[c]nc1)Nc1cnc2c(n1)CC2 + [H] | 4.759 |
| C-N | [NH]C(=O)Nc1cncnc1 + [c]1cnc2c(n1)CC2 | 4.734 |
| C-N | [NH]C(=O)Nc1cnc2c(n1)CC2 + [c]1cncnc1 | 4.732 |
| C-H | O=C(Nc1cncnc1)Nc1[c]nc2c(n1)CC2 + [H] | 4.660 |
| C-H | O=C(Nc1[c]ncnc1)Nc1cnc2c(n1)CC2 + [H] | 4.579 |
| N-H | O=C([N]c1cnc2c(n1)CC2)Nc1cncnc1 + [H] | 4.334 |
| N-H | O=C([N]c1cncnc1)Nc1cnc2c(n1)CC2 + [H] | 4.207 |
| C-H | O=C(Nc1cncnc1)Nc1cnc2c(n1)C[CH]2 + [H] | 4.020 |
| C-H | O=C(Nc1cncnc1)Nc1cnc2c(n1)[CH]C2 + [H] | 3.978 |
| C-N | O=[C]Nc1cncnc1 + [NH]c1cnc2c(n1)CC2 | 3.746 |
| C-N | O=[C]Nc1cnc2c(n1)CC2 + [NH]c1cncnc1 | 3.742 |

Fc1nccnc1Cl:

| bond | radicals formed | bond dissociation enthalpy (eV) |
| --- | --- | --- |
| C-F | [F] + Clc1[c]nccn1 | 5.384 |
| C-H | Fc1nc[c]nc1Cl + [H] | 4.791 |
| C-H | Fc1n[c]cnc1Cl + [H] | 4.782 |
| C-Cl | Fc1[c]nccn1 + [Cl] | 3.946 |

FC(F)(F)CCCBr:

| bond | radicals formed | bond dissociation enthalpy (eV) |
| --- | --- | --- |
| C-F | [F] + F[C](F)CCCBr | 5.531 |
| C-H | FC(F)(F)[CH]CCBr + [H] | 4.447 |
| C-C | F[C](F)F + [CH2]CCBr | 4.398 |
| C-H | FC(F)(F)CC[CH]Br + [H] | 4.298 |
| C-H | FC(F)(F)C[CH]CBr + [H] | 4.222 |
| C-C | [CH2]C(F)(F)F + [CH2]CBr | 3.930 |
| C-C | [CH2]CC(F)(F)F + [CH2]Br | 3.915 |
| C-Br | [CH2]CCC(F)(F)F + [Br] | 3.079 |

C#Cc1cc(O)nc(C(C)(C)C)n1:

| bond | radicals formed | bond dissociation enthalpy (eV) |
| --- | --- | --- |
| C-H | [C]#Cc1cc(O)nc(C(C)(C)C)n1 + [H] | 5.801 |
| C-C | [C]#C + CC(C)(C)c1n[c]cc(O)n1 | 5.763 |
| C-H | C#Cc1[c]c(O)nc(C(C)(C)C)n1 + [H] | 5.071 |
| C-O | C#Cc1c[c]nc(C(C)(C)C)n1 + [OH] | 5.016 |
| O-H | C#Cc1cc([O])nc(C(C)(C)C)n1 + [H] | 4.478 |
| C-H | C#Cc1cc(O)nc(C([CH2])(C)C)n1 + [H] | 4.452 |
| C-C | C#Cc1cc(O)n[c]n1 + C[C](C)C | 4.318 |
| C-C | C#Cc1cc(O)nc([C](C)C)n1 + [CH3] | 3.286 |

O=C(Nc1ccccn1)c1cccc(OC(=O)c2ccccn2)c1:

| bond | radicals formed | bond dissociation enthalpy (eV) |
| --- | --- | --- |
| C-H | O=C(Nc1ccccn1)c1cccc(OC(=O)c2[c]cccn2)c1 + [H] | 4.978 |
| C-H | O=C(Nc1[c]cccn1)c1cccc(OC(=O)c2ccccn2)c1 + [H] | 4.949 |
| C-H | O=C(Nc1cc[c]cn1)c1cccc(OC(=O)c2ccccn2)c1 + [H] | 4.939 |
| C-H | O=C(Nc1ccccn1)c1cc[c]c(OC(=O)c2ccccn2)c1 + [H] | 4.927 |
| C-H | O=C(Nc1ccccn1)c1cccc(OC(=O)c2cc[c]cn2)c1 + [H] | 4.921 |
| C-H | O=C(Nc1ccccn1)c1[c]c(OC(=O)c2ccccn2)ccc1 + [H] | 4.904 |
| C-H | O=C(Nc1ccccn1)c1c[c]cc(OC(=O)c2ccccn2)c1 + [H] | 4.900 |
| C-H | O=C(Nc1c[c]ccn1)c1cccc(OC(=O)c2ccccn2)c1 + [H] | 4.871 |
| C-H | O=C(Nc1ccccn1)c1cccc(OC(=O)c2c[c]ccn2)c1 + [H] | 4.861 |
| C-H | O=C(Nc1ccccn1)c1[c]ccc(OC(=O)c2ccccn2)c1 + [H] | 4.831 |
| C-N | [NH]C(=O)c1cccc(OC(=O)c2ccccn2)c1 + [c]1ccccn1 | 4.761 |
| C-H | O=C(Nc1ccc[c]n1)c1cccc(OC(=O)c2ccccn2)c1 + [H] | 4.662 |
| C-H | O=C(Nc1ccccn1)c1cccc(OC(=O)c2ccc[c]n2)c1 + [H] | 4.647 |
| N-H | O=C([N]c1ccccn1)c1cccc(OC(=O)c2ccccn2)c1 + [H] | 4.479 |
| C-C | O=[C]Nc1ccccn1 + O=C(Oc1c[c]ccc1)c1ccccn1 | 4.398 |
| C-O | O=C(Nc1ccccn1)c1c[c]ccc1 + [O]C(=O)c1ccccn1 | 4.342 |
| C-C | O=[C]Oc1cccc(C(=O)Nc2ccccn2)c1 + [c]1ccccn1 | 4.295 |
| C-N | O=[C]c1cccc(OC(=O)c2ccccn2)c1 + [NH]c1ccccn1 | 3.796 |
| C-O | [O]c1cccc(C(=O)Nc2ccccn2)c1 + O=[C]c1ccccn1 | 3.341 |

CCC1CCCOCC1:

| bond | radicals formed | bond dissociation enthalpy (eV) |
| --- | --- | --- |
| C-H | [CH2]CC1CCCOCC1 + [H] | 4.376 |
| C-H | C[CH]C1CCCOCC1 + [H] | 4.283 |
| C-H | CCC1[CH]CCOCC1 + [H] | 4.196 |
| C-H | CCC1C[CH]COCC1 + [H] | 4.176 |
| C-H | CCC1[CH]COCCC1 + [H] | 4.170 |
| C-H | CC[C]1CCCOCC1 + [H] | 4.122 |
| C-H | CCC1CC[CH]OCC1 + [H] | 4.055 |
| C-H | CCC1C[CH]OCCC1 + [H] | 4.052 |
| C-C | [CH3] + [CH2]C1CCCOCC1 | 3.864 |
| C-C | [CH2]C + [CH]1CCCOCC1 | 3.700 |

CP(C)C1NC1c1ccccc1:

| bond | radicals formed | bond dissociation enthalpy (eV) |
| --- | --- | --- |
| C-H | CP(C)C1NC1c1cc[c]cc1 + [H] | 4.895 |
| C-H | CP(C)C1NC1c1[c]cccc1 + [H] | 4.886 |
| C-H | CP(C)C1NC1c1c[c]ccc1 + [H] | 4.874 |
| C-C | CP(C)C1[CH]N1 + [c]1ccccc1 | 4.800 |
| C-H | CP(C)[C]1NC1c1ccccc1 + [H] | 4.294 |
| C-H | [CH2]P(C)C1NC1c1ccccc1 + [H] | 4.246 |
| C-H | CP(C)C1N[C]1c1ccccc1 + [H] | 4.193 |
| N-H | CP(C)C1[N]C1c1ccccc1 + [H] | 4.107 |
| C-P | C[P]C + [CH]1NC1c1ccccc1 | 3.483 |
| C-P | [CH3] + C[P]C1NC1c1ccccc1 | 3.230 |

NCCCOC(F)(F)F:

| bond | radicals formed | bond dissociation enthalpy (eV) |
| --- | --- | --- |
| C-F | NCCCO[C](F)F + [F] | 5.560 |
| C-O | NCCC[O] + F[C](F)F | 4.565 |
| C-H | NC[CH]COC(F)(F)F + [H] | 4.396 |
| C-O | [CH2]CCN + [O]C(F)(F)F | 4.351 |
| N-H | [NH]CCCOC(F)(F)F + [H] | 4.311 |
| C-H | NCC[CH]OC(F)(F)F + [H] | 4.310 |
| C-H | N[CH]CCOC(F)(F)F + [H] | 4.029 |
| C-C | [CH2]CN + [CH2]OC(F)(F)F | 3.997 |
| C-N | [NH2] + [CH2]CCOC(F)(F)F | 3.748 |
| C-C | [CH2]N + [CH2]COC(F)(F)F | 3.650 |